Calculated geometry (isolated molecules, Å, at the energy minimum):

20
C5H8ClF3O2S
C 2.0670 -2.4446 -1.2580
C -1.1236 -0.0398 -0.5163
H 0.9818 -0.2859 -0.0710
S 0.4087 -1.9409 -1.7222
H -2.2855 1.5387 0.3594
O 0.5582 -0.9895 -2.8471
F 0.7771 3.3626 1.7543
H -0.9394 0.5118 -1.4389
Cl -0.1306 -1.9658 1.1500
H 2.0408 -2.9870 -0.3160
H 2.4258 -3.0897 -2.0555
C 0.0979 -0.8948 -0.2517
C -0.3547 2.6849 1.7221
H -1.9936 -0.6804 -0.6705
C -1.4245 0.9209 0.6085
H -1.6087 0.3951 1.5442
O -0.2647 1.7595 0.7596
F -0.5605 2.1498 2.9308
F -1.3566 3.5460 1.5107
H 2.6850 -1.5510 -1.1923
SMILES: C[S@](=O)[C@H](Cl)CCOC(F)(F)F

20
C5H8ClF3O2S
F 2.6948 1.7477 -2.6837
H -0.2814 0.9563 -1.9266
O 1.6040 0.4924 -1.2069
C 0.4089 1.2956 -1.1571
F 3.3076 -0.2787 -2.2789
H 0.3736 -0.9677 0.4880
H -1.8100 -2.2548 3.4218
H -1.0819 1.7151 0.3110
H 0.5409 1.4812 0.9650
C -1.4960 -2.0849 2.3953
F 1.5070 0.1111 -3.3974
C 2.2608 0.5211 -2.3724
Cl -1.7307 -0.9647 -0.5598
H 0.6696 2.3383 -1.3299
O -2.3015 0.4301 2.3846
S -1.0532 -0.3540 2.2978
C -0.1732 1.1185 0.2227
H -0.6229 -2.6936 2.1647
H -2.3128 -2.2829 1.7067
C -0.5037 -0.3259 0.5552
SMILES: C[S@](=O)[C@@H](Cl)CCOC(F)(F)F

29
C13H16
H -1.2927 0.6498 -0.2935
C -0.7850 -2.3840 2.2781
H -1.0020 0.0476 -3.7597
C -0.7270 0.2873 -2.7336
C 1.3433 0.2336 -1.4220
C -0.5043 0.9193 0.4041
H -0.1287 -2.8117 4.2780
C 0.9941 1.6836 -1.6776
H -1.6294 0.1602 -2.1392
H 1.6070 1.3931 0.3855
C -0.2076 -2.0644 3.5014
H 0.1476 2.0875 -3.5898
H 0.7062 -0.5135 4.6723
C 0.3970 -0.6367 -2.2229
C 0.8231 1.0956 -0.3021
C 0.1533 0.1872 2.7230
C -0.1946 1.7316 -2.6174
H -0.7897 1.8778 0.8450
H 2.3761 -0.0778 -1.3578
H -0.9711 2.4206 -2.2809
C -0.4230 -0.1215 1.4903
C -0.8902 -1.4182 1.2822
C 0.2615 -0.7733 3.7216
H -1.3472 -1.6722 0.3342
H 0.9503 -1.0571 -3.0638
H 0.0052 -1.4770 -1.6483
H 0.5142 1.1925 2.9027
H -1.1571 -3.3833 2.0993
H 1.7708 2.4234 -1.8090
SMILES: c1ccc(C[C@H]2[C@H]3CCC[C@H]32)cc1

29
C13H16
H -0.0590 1.0530 -1.9549
C -1.1641 -1.3649 -1.5319
H 2.9867 0.2478 0.0023
C -2.0662 -1.4465 0.7419
H 2.5862 3.6284 2.6011
H 3.8715 1.6611 1.8202
H -2.4508 -3.0657 -1.6446
C -1.5209 -0.5231 -0.3259
H -3.1571 -1.4062 0.7242
C -0.0847 -0.6942 -0.7308
C -1.4870 -2.8069 -1.2016
C 0.4820 2.5083 0.1893
H 0.5350 -1.3227 -0.1008
H -0.4668 2.7521 -0.2720
C 2.1976 3.0059 1.8076
H -2.2382 -3.6352 0.6880
H -1.3460 -0.9990 -2.5334
C -1.5787 -2.8458 0.3327
C 1.1946 1.3966 -0.2581
H 0.4128 4.1689 1.5453
C 0.6366 0.4936 -1.3251
H -0.5950 -3.0364 0.7602
C 0.9775 3.3086 1.2140
H -0.7483 -3.5109 -1.5863
H -1.7416 -1.1763 1.7472
C 2.9191 1.9006 1.3682
C 2.4193 1.1051 0.3435
H -1.9594 0.4580 -0.4482
H 1.4453 0.1459 -1.9720
SMILES: c1ccc(C[C@@H]2[C@H]3CCC[C@H]32)cc1